## Electron affinities of radicals (calculated, gas phase, 298.15 K, machine-learned potential, ±0.5 kcal/mol)

| radical | anion | electron affinity (kcal/mol) |
| --- | --- | --- |
| [N-]=[N+]=NC(=O)[CH]c1ccc(F)cc1 | [N-]=[N+]=NC(=O)[CH-]c1ccc(F)cc1 | 58.4 |
| [CH2]C(=O)OCC=Cc1cccc(C=O)c1 | [CH2-]C(=O)OCC=Cc1cccc(C=O)c1 | 47.1 |
| COc1ccc(C=COP([O])(=O)O)cc1 | COc1ccc(C=COP(=O)([O-])O)cc1 | 91.5 |
| [CH2]C(=O)NCC(N)C=O | [CH2-]C(=O)NCC(N)C=O | 44.1 |
| CC(=O)[N]CC(N)C=O | CC(=O)[N-]CC(N)C=O | 72.1 |
| CC(=O)NC[C](N)C=O | CC(=O)NC[C-](N)C=O | 37.3 |
| CC(=O)NCC([NH])C=O | CC(=O)NCC([NH-])C=O | 42.7 |
| CS[C](C)C#N | CS[C-](C)C#N | 36.0 |
| [CH2]C(=O)OC=CC(=C)OC(C)=O | C=C(C=COC([CH2-])=O)OC(C)=O | 57.5 |
| [CH2]C(=O)OC(=C)C=COC(C)=O | C=C(C=COC(C)=O)OC([CH2-])=O | 50.1 |
| COC(=O)N1CC(OC)[CH]C1=O | COC(=O)N1CC(OC)[CH-]C1=O | 55.7 |